Calculated enthalpies of homolysis (gas phase, 298.15 K, machine-learned potential, ±0.5 kcal/mol)

C#CC1CCCCCC1C(F)(F)F:

bond: radicals formed; enthalpy of homolysis (kcal/mol)
C-H: [C]#CC1CCCCCC1C(F)(F)F + [H]; 132.9
C-F: C#CC1CCCCCC1[C](F)F + [F]; 126.7
C-C: [C]#C + FC(F)(F)C1[CH]CCCCC1; 120.0
C-H: C#CC1CC[CH]CCC1C(F)(F)F + [H]; 98.5
C-H: C#CC1CCC[CH]CC1C(F)(F)F + [H]; 97.8
C-H: C#CC1[CH]CCCCC1C(F)(F)F + [H]; 97.7
C-H: C#CC1C[CH]CCCC1C(F)(F)F + [H]; 96.8
C-C: C#CC1[CH]CCCCC1 + F[C](F)F; 96.8
C-H: C#CC1CCCC[CH]C1C(F)(F)F + [H]; 96.8
C-H: C#CC1CCCCC[C]1C(F)(F)F + [H]; 96.5
C-H: C#C[C]1CCCCCC1C(F)(F)F + [H]; 83.8

C#CC1CCCCN1C=O:

C-H: [C]#CC1CCCCN1C=O + [H]; 132.7
C-C: [C]#C + O=CN1[CH]CCCC1; 119.9
C-H: C#CC1[CH]CCCN1C=O + [H]; 101.3
C-H: C#CC1CC[CH]CN1C=O + [H]; 100.5
C-H: C#CC1C[CH]CCN1C=O + [H]; 99.7
C-N: C#CC1CCCC[N]1 + [CH]=O; 95.2
C-H: C#CC1CCC[CH]N1C=O + [H]; 94.5
C-H: C#CC1CCCCN1[C]=O + [H]; 94.3
C-H: C#C[C]1CCCCN1C=O + [H]; 83.7

C#CC1CCCCS1:

C-H: [C]#CC1CCCCS1 + [H]; 132.1
C-C: [C]#C + [CH]1CCCCS1; 117.2
C-H: C#CC1C[CH]CCS1 + [H]; 99.5
C-H: C#CC1[CH]CCCS1 + [H]; 99.0
C-H: C#CC1CC[CH]CS1 + [H]; 98.3
C-H: C#CC1CCC[CH]S1 + [H]; 94.0
C-H: C#C[C]1CCCCS1 + [H]; 83.6